# Calculated enthalpies of homolysis (gas phase, 298.15 K, some bonds left out, from a machine-learned potential, ±2 kJ/mol)

## O=[N+]([O-])C1CCN([N+](=O)[O-])CC1

| bond | radicals formed | enthalpy of homolysis (kJ/mol) |
| --- | --- | --- |
| C-H | O=[N+]([O-])C1[CH]CN([N+](=O)[O-])CC1 + hydrogen atom, [H] | 420 |
| C-H | O=[N+]([O-])[C]1CCN([N+](=O)[O-])CC1 + hydrogen atom, [H] | 398 |
| C-H | O=[N+]([O-])C1C[CH]N([N+](=O)[O-])CC1 + hydrogen atom, [H] | 392 |
| C-N | O=[N+][O-] + O=[N+]([O-])N1CC[CH]CC1 | 251 |
| N-N | O=[N+]([O-])C1CC[N]CC1 + O=[N+][O-] | 199 |

## C=CC(CC#N)SC=CB(O)O

| bond | radicals formed | enthalpy of homolysis (kJ/mol) |
| --- | --- | --- |
| B-O | C=CC(CC#N)SC=C[B]O + hydroxyl radical, [OH] | 623 |
| C-C | [CH2]C(C=C)SC=CB(O)O + [C]#N | 499 |
| C-B | [CH]=CSC(C=C)CC#N + O[B]O | 492 |
| C-H | [CH]=CC(CC#N)SC=CB(O)O + hydrogen atom, [H] | 468 |
| C-H | C=[C]C(CC#N)SC=CB(O)O + hydrogen atom, [H] | 456 |
| O-H | C=CC(CC#N)SC=CB([O])O + hydrogen atom, [H] | 455 |
| C-H | C=CC(CC#N)SC=[C]B(O)O + hydrogen atom, [H] | 434 |
| C-H | C=CC(CC#N)S[C]=CB(O)O + hydrogen atom, [H] | 423 |
| C-C | vinyl radical, [CH]=C + N#CC[CH]SC=CB(O)O | 398 |
| C-H | C=CC([CH]C#N)SC=CB(O)O + hydrogen atom, [H] | 390 |
| C-S | C=CC([S])CC#N + [CH]=CB(O)O | 362 |
| C-C | C=C[CH]SC=CB(O)O + [CH2]C#N | 267 |
| C-S | C=C[CH]CC#N + OB(O)C=C[S] | 221 |

## CC(C)(C)C=[O+][O-]

| bond | radicals formed | enthalpy of homolysis (kJ/mol) |
| --- | --- | --- |
| C-H | CC(C)(C)[C]=[O+][O-] + hydrogen atom, [H] | 441 |
| C-H | [CH2]C(C)(C)C=[O+][O-] + hydrogen atom, [H] | 426 |
| C-C | methyl radical, [CH3] + C[C](C)C=[O+][O-] | 214 |